# Computed electron affinities of radicals (isolated molecules, 298.15 K, ±0.5 kcal/mol)

| radical | anion | electron affinity (kcal/mol) |
| --- | --- | --- |
| [CH2]S(=O)(=O)C=[N+]=[N-] | [CH2-]S(=O)(=O)C=[N+]=[N-] | 56.0 |
| CC([NH])O | CC([NH-])O | 31.6 |
| CC(N)[O] | CC(N)[O-] | 47.4 |
| N#Cc1nc([O])c[nH]1 | N#Cc1nc([O-])c[nH]1 | 57.1 |
| N#CC1=NC(O)=C[N]1 | N#Cc1nc(O)c[n-]1 | 72.7 |
| C=C(C)C=C[CH]C=O | C=C(C)C=C[CH-]C=O | 45.3 |
| CO[CH]C(=O)CCO | CO[CH-]C(=O)CCO | 43.3 |
| COCC(=O)[CH]CO | COCC(=O)[CH-]CO | 51.6 |
| COCC(=O)CC[O] | COCC(=O)CC[O-] | 57.2 |
| C[C](CCCl)C(N)=O | C[C-](CCCl)C(N)=O | 38.3 |
| CC(CCCl)C([NH])=O | CC(CCCl)C([NH-])=O | 71.5 |
| [O]c1cocc1CO | [O-]c1cocc1CO | 51.7 |
| [C]#Cc1ccc(SC)s1 | [C-]#Cc1ccc(SC)s1 | 72.1 |
| CC([O])CN=[N+]=[N-] | CC([O-])CN=[N+]=[N-] | 55.2 |